**Bonds broken and formed, computed (gas phase, 298.15 K, bond dissociation enthalpies in kJ/mol, machine-learned potential, ±3 kJ/mol)**

CC(=O)CC(=O)c1cccc(C=O)c1 + O -> CC(=O)CC(=O)c1cccc(O)c1 + C=O
Broken: C-C in CC(=O)CC(=O)c1cccc(C=O)c1 413.1, O-H in O 496.4
Formed: C-O in CC(=O)CC(=O)c1cccc(O)c1 468.0, C-H in C=O 368.5
ΔH = 909.5 - 836.5 = 73.0 kJ/mol

CC(=O)CC(=O)c1cccc(S(C)(=O)=O)c1 + ClCl -> CC(=O)Cl + CS(=O)(=O)c1cccc(C(=O)CCl)c1
Broken: C-C in CC(=O)CC(=O)c1cccc(S(C)(=O)=O)c1 324.6, Cl-Cl in ClCl 242.0
Formed: C-Cl in CC(=O)Cl 352.4, C-Cl in CS(=O)(=O)c1cccc(C(=O)CCl)c1 315.1
ΔH = 566.6 - 667.5 = -100.9 kJ/mol

CC(=O)NCC(=O)c1cccc(C(C)C)c1 + [H][H] -> CC=O + CC(C)c1cccc(C(=O)CN)c1
Broken: C-N in CC(=O)NCC(=O)c1cccc(C(C)C)c1 409.3, H-H in [H][H] 435.4
Formed: C-H in CC=O 372.9, N-H in CC(C)c1cccc(C(=O)CN)c1 419.2
ΔH = 844.7 - 792.1 = 52.6 kJ/mol